## Electron affinities of radicals, computed (gas phase, 298.15 K, from a machine-learned potential, ±0.5 kcal/mol)

{"radical": "CC(C)C(CBr)C([O])=O", "anion": "CC(C)C(CBr)C(=O)[O-]", "electron_affinity_kcal_per_mol": 88.7}